## Conformers of O=C(Cc1ccco1)C(=O)C[C@H]1CO1 (computed, gas phase, atoms numbered as in the SMILES, hydrogens last, ±0.004 eV)

conformer	shape	energy above the lowest (eV)
1	O1-C2-C3-C4 -111°; C2-C3-C4-C5 -101°; O1-C2-C9-O10 -147°; C2-C9-C11-C12 58°; C9-C11-C12-C13 76°	0.000
2	O1-C2-C3-C4 114°; C2-C3-C4-C5 110°; O1-C2-C9-O10 146°; C2-C9-C11-C12 -56°; C9-C11-C12-C13 -138°	0.010
3	O1-C2-C3-C4 -107°; C2-C3-C4-C5 -97°; O1-C2-C9-O10 -161°; C2-C9-C11-C12 -177°; C9-C11-C12-C13 96°	0.012
4	O1-C2-C3-C4 5°; C2-C3-C4-C5 -105°; O1-C2-C9-O10 -177°; C2-C9-C11-C12 170°; C9-C11-C12-C13 -151°	0.027
5	O1-C2-C3-C4 -102°; C2-C3-C4-C5 99°; O1-C2-C9-O10 -146°; C2-C9-C11-C12 54°; C9-C11-C12-C13 78°	0.041